**Enthalpies of isomers, calculated (gas phase, 298.15 K, machine-learned potential, ±0.9 kJ/mol)**

C18H35ClN4O:

isomer: ΔH relative to the lowest isomer listed (kJ/mol)
CN[C@]12[C@@H](Cl)CCCC[C@H]3NCCCCC[C@@]31ON(C(C)C)[C@@H]2N: 0.0
CN[C@]12[C@H](Cl)CCCC[C@H]3NCCCCC[C@@]31ON(C(C)C)[C@H]2N: 2.3
CN[C@]12[C@@H](Cl)CCCC[C@H]3NCCCCC[C@]31ON(C(C)C)[C@H]2N: 15.0
CN[C@]12[C@@H](Cl)CCCC[C@@H]3NCCCCC[C@]31ON(C(C)C)[C@H]2N: 29.1

C6H8F3NO2:

NC(=O)[C@H]1CO[C@H](C(F)(F)F)C1: 0.0
NC(=O)[C@H]1CO[C@@H](C(F)(F)F)C1: 3.0

C5H7NO4:

O=C(O)C/C(=N\O)[C@H]1CO1: 0.0
O=C(O)C/C(=N/O)[C@H]1CO1: 3.2